# Proton affinities, calculated (isolated molecules, 298.15 K, ±0.4 kcal/mol)

## CN=C(C)CO

ion formed: atom; proton affinity (kcal/mol)
C[NH+]=C(C)CO: N; 230.3

## CN=C(C)COc1ccccc1

C[NH+]=C(C)COc1ccccc1: N; 233.0

## CN=C(C)Cc1ccccc1

C[NH+]=C(C)Cc1ccccc1: N; 236.2

## CN=C(C)F

C[NH+]=C(C)F: N; 214.0

## CN=C(C)N

C[NH+]=C(C)N: N; 238.7

## CN=C(C)N(C)C

C[NH+]=C(C)N(C)C: N; 244.7

## CN=C(C)NC(C)=O

C[NH+]=C(C)NC(C)=O: N; 237.7

## CN=C(C)S

C[NH+]=C(C)S: N; 225.1